Computed enthalpies of isomers (isolated molecules, 298.15 K)

**C14H21F3N4O (±0.3 kcal/mol)**

isomer: ΔH relative to the lowest isomer listed (kcal/mol)
CN(C)[C@@H]1CC[C@H](CCc2nccnn2)[C@H](OC(F)(F)F)C1: 2.7
CN(C)[C@@H]1CC[C@H](CCc2nccnn2)[C@@H](OC(F)(F)F)C1: 2.0
CN(C)[C@@H]1CC[C@@H](CCc2nccnn2)[C@H](OC(F)(F)F)C1: 1.2
CN(C)[C@@H]1CC[C@@H](CCc2nccnn2)[C@@H](OC(F)(F)F)C1: 0.0

**C9H15O2P (±0.5 kcal/mol)**

CC#C[C@@H](CP(C)C)OC(C)=O: 24.8
C=CCCOC(=O)/C=C/P(C)C: 16.9
COC(=O)C1=CCC[C@@H]1P(C)C: 0.0

**C12H13NO2S (±0.3 kcal/mol)**

CS[C@@H]1C(=O)NC(=O)[C@@H]1Cc1ccccc1: 1.8
CS[C@@H]1C(=O)NC(=O)[C@H]1Cc1ccccc1: 0.0

**C7H7F3N2O (±0.6 kcal/mol)**

OCCc1nccc(C(F)(F)F)n1: 2.6
Cc1cc(CO)nc(C(F)(F)F)n1: 0.0

**C12H13ClO (±0.2 kcal/mol)**

CC(=O)C/C=C(\C)c1ccc(Cl)cc1: 0.7
CC(=O)C/C=C(/C)c1ccc(Cl)cc1: 0.0

**C12H18N4OS2 (±0.8 kcal/mol)**

c1nonc1S[C@@H]1CCS[C@H]2CC[C@H]3NCNC[C@@]231: 78.6
O=C(Nc1nncs1)N[C@@H]1CS[C@H]2CCCCC[C@@H]21: 7.3
O=C(N[C@@]12CCCS[C@@H]1CCCSC2)c1ncn[nH]1: 0.0

**C7H10O2 (±0.19 kcal/mol)**

C1[C@@H]([C@@H]2CO2)[C@H]1[C@H]1CO1: 1.9
C1[C@@H]([C@@H]2CO2)[C@H]1[C@@H]1CO1: 1.1
C1[C@@H]([C@@H]2CO2)[C@@H]1[C@@H]1CO1: 0.0
C1[C@@H]([C@@H]2CO2)[C@@H]1[C@H]1CO1: 0.0

**C18H30N4 (±0.3 kcal/mol)**

C[C@@H]1CC[C@@H](N(C)c2ccccc2)[C@H]2NC[C@H](NN)CC[C@@H]21: 7.0
C[C@@H]1CC[C@H](N(C)c2ccccc2)[C@@H]2NC[C@@H](NN)CC[C@@H]21: 6.1
C[C@@H]1CC[C@@H](N(C)c2ccccc2)[C@@H]2NC[C@H](NN)CC[C@@H]21: 3.5
C[C@@H]1CC[C@@H](N(C)c2ccccc2)[C@@H]2NC[C@H](NN)CC[C@H]21: 0.0